## Electron affinities of radicals (calculated, gas phase, 298.15 K, ±2 kJ/mol)

radical: anion, electron affinity (kJ/mol)
- CN(C)N1CCN([NH])CC1: CN(C)N1CCN([NH-])CC1, 22.1
- [CH2]C(=O)NCC=Cc1cccc(C(=O)OC)c1: [CH2-]C(=O)NCC=Cc1cccc(C(=O)OC)c1, 175.8
- [CH2]S(=O)(=O)N1CCN(CO)CC1: [CH2-]S(=O)(=O)N1CCN(CO)CC1, 225.5
- CSCC(C)(C)[S]: CSCC(C)(C)[S-], 226.4
- CS(=O)(=O)N1CCN(C[O])CC1: CS(=O)(=O)N1CCN(C[O-])CC1, 241.9
- CSc1cccc(C#N)c1[NH]: CSc1cccc(C#N)c1[NH-], 247.7
- C=CC(=O)[CH]C(=O)OC: C=CC(=O)[CH-]C(=O)OC, 271.3
- COC(=O)c1cccc(C=CC[N]C(C)=O)c1: COC(=O)c1cccc(C=CC[N-]C(C)=O)c1, 287.3
- NCC=CC(=O)[CH]C=O: NCC=CC(=O)[CH-]C=O, 288.3